# Geometry and vibrations, computed (isolated molecules, Å, at the energy minimum)

## CC(=O)Nc1cnc(C(C)C)nc1, C9H13N3O

26
C9H13N3O
C -3.1468 3.3211 -2.0117
C -2.1843 2.6662 -1.0521
O -1.7821 3.2186 -0.0493
N -1.7838 1.4088 -1.4283
C -0.8674 0.5738 -0.7767
C -0.1990 0.8734 0.4124
N 0.6536 0.0076 0.9580
C 0.8542 -1.1586 0.3396
C 1.8176 -2.1225 0.9779
C 1.3262 -2.5253 2.3659
C 3.2136 -1.5100 1.0550
N 0.2629 -1.5329 -0.8011
C -0.5855 -0.6659 -1.3407
H -3.7688 4.0133 -1.4543
H -3.7739 2.6019 -2.5350
H -2.5782 3.8875 -2.7484
H -2.1833 1.0410 -2.2741
H -0.3570 1.8120 0.9175
H 1.8417 -3.0002 0.3325
H 1.2708 -1.6487 3.0100
H 0.3365 -2.9791 2.3189
H 2.0113 -3.2439 2.8150
H 3.9124 -2.2190 1.4982
H 3.1930 -0.6120 1.6711
H 3.5823 -1.2386 0.0661
H -1.0661 -0.9685 -2.2665

Frequencies (harmonic, cm-1): 22, 30, 40, 56, 115, 124, 219, 223, 241, 263, 272, 352, 356, 413, 434, 484, 508, 548, 556, 616, 648, 653, 770, 824, 862, 921, 936, 941, 971, 979, 989, 1016, 1056, 1058, 1086, 1139, 1187, 1201, 1255, 1273, 1294, 1315, 1357, 1384, 1398, 1402, 1412, 1419, 1478, 1486, 1494, 1498, 1499, 1508, 1526, 1551, 1611, 1637, 1768, 3036, 3038, 3055, 3076, 3113, 3115, 3121, 3126, 3130, 3134, 3168, 3244, 3631
Zero-point energy: 566 kJ/mol
Entropy at 298.15 K (vibrations below 60 cm^-1 counted as 60): 483.4 J/(mol K)
Rotational constants (GHz): 2.396, 0.358, 0.334

## CC(=O)Nc1cnc(C=O)nc1, C7H7N3O2

19
C7H7N3O2
C 0.9689 1.2317 -3.3435
C 0.6616 0.2349 -2.2551
O 0.7730 -0.9620 -2.4060
N 0.2697 0.8054 -1.0636
C -0.0489 0.1510 0.1255
C -0.4212 0.9309 1.2257
N -0.7523 0.4159 2.3967
C -0.7117 -0.9170 2.4737
C -1.0811 -1.5727 3.7677
O -1.4117 -0.9746 4.7589
N -0.3694 -1.7554 1.4999
C -0.0338 -1.2314 0.3191
H 0.3785 2.1417 -3.2576
H 2.0245 1.4959 -3.2910
H 0.7807 0.7609 -4.3024
H 0.1971 1.8079 -1.0445
H -0.4469 2.0133 1.1421
H -1.0217 -2.6715 3.7279
H 0.2449 -1.9051 -0.4733

Frequencies (harmonic, cm-1): 28, 38, 59, 97, 136, 171, 217, 316, 349, 356, 422, 477, 512, 522, 583, 618, 640, 720, 774, 822, 884, 939, 970, 985, 1016, 1022, 1053, 1059, 1218, 1254, 1270, 1301, 1328, 1393, 1404, 1415, 1475, 1478, 1498, 1551, 1613, 1619, 1776, 1779, 2980, 3056, 3132, 3138, 3170, 3252, 3628
Zero-point energy: 368 kJ/mol
Entropy at 298.15 K (vibrations below 60 cm^-1 counted as 60): 441.7 J/(mol K)
Rotational constants (GHz): 3.689, 0.428, 0.384

## CC(=O)Nc1cnc(Cl)nc1, C6H6ClN3O

17
C6H6ClN3O
C 0.2624 1.6418 2.6712
C -0.0384 1.3805 1.2171
O -0.5054 2.2234 0.4808
N 0.2341 0.0972 0.8057
C 0.0171 -0.4499 -0.4623
C -0.4966 0.2363 -1.5644
N -0.6640 -0.3738 -2.7409
C -0.3226 -1.6481 -2.8044
Cl -0.5437 -2.4245 -4.3275
N 0.1724 -2.4042 -1.8335
C 0.3371 -1.7902 -0.6681
H -0.6337 1.4397 3.2567
H 0.5156 2.6904 2.7851
H 1.0730 1.0236 3.0520
H 0.6220 -0.5266 1.4918
H -0.7718 1.2753 -1.4985
H 0.7425 -2.3910 0.1394

Frequencies (harmonic, cm-1): 30, 40, 59, 137, 144, 276, 306, 370, 390, 418, 468, 505, 516, 595, 620, 644, 750, 781, 865, 941, 970, 988, 1016, 1053, 1058, 1190, 1209, 1268, 1276, 1303, 1396, 1409, 1449, 1478, 1498, 1544, 1607, 1630, 1771, 3056, 3131, 3149, 3170, 3254, 3630
Zero-point energy: 319 kJ/mol
Entropy at 298.15 K (vibrations below 60 cm^-1 counted as 60): 425.2 J/(mol K)
Rotational constants (GHz): 3.752, 0.422, 0.380

## CC(=O)Nc1cnc(F)nc1, C6H6FN3O

17
C6H6FN3O
C -0.9245 0.5237 -2.9348
C -0.8063 -0.1942 -1.6142
O -1.3072 -1.2806 -1.4129
N -0.0608 0.4710 -0.6718
C 0.2577 0.0337 0.6195
C 1.0115 0.8737 1.4354
N 1.3694 0.5496 2.6734
C 0.9531 -0.6358 3.0715
F 1.3023 -0.9733 4.3009
N 0.2417 -1.5246 2.4173
C -0.1158 -1.1926 1.1733
H -1.9105 0.3292 -3.3441
H -0.7658 1.5969 -2.8529
H -0.1848 0.1118 -3.6201
H 0.3014 1.3713 -0.9323
H 1.3394 1.8434 1.0768
H -0.7010 -1.9032 0.6149

Frequencies (harmonic, cm-1): 30, 41, 70, 159, 162, 312, 332, 404, 427, 491, 498, 529, 536, 618, 650, 670, 800, 825, 898, 946, 972, 992, 1019, 1058, 1059, 1212, 1264, 1290, 1316, 1359, 1403, 1415, 1478, 1486, 1498, 1558, 1621, 1646, 1769, 3057, 3134, 3154, 3166, 3256, 3635
Zero-point energy: 324 kJ/mol
Entropy at 298.15 K (vibrations below 60 cm^-1 counted as 60): 413.0 J/(mol K)
Rotational constants (GHz): 3.818, 0.561, 0.491